Enthalpies of homolysis of C[Si](C)(C)CSSCCc1ccccc1, computed (isolated molecules, 298.15 K, from a machine-learned potential, ±0.03 eV):

bond: radicals formed | enthalpy of homolysis (eV)
C-S: [CH2][Si](C)(C)C + [S]SCCc1ccccc1 | 2.558
C-S: C[Si](C)(C)CS[S] + [CH2]Cc1ccccc1 | 2.633
S-S: C[Si](C)(C)C[S] + [S]CCc1ccccc1 | 2.792
C-C: [CH2]SSC[Si](C)(C)C + [CH2]c1ccccc1 | 3.186
C-Si: C[Si](C)C + [CH2]SSCCc1ccccc1 | 3.789
C-H: C[Si](C)(C)CSSC[CH]c1ccccc1 + [H] | 3.801
C-H: C[Si](C)(C)[CH]SSCCc1ccccc1 + [H] | 3.947
C-Si: [CH3] + C[Si](C)CSSCCc1ccccc1 | 4.046
C-H: C[Si](C)(C)CSS[CH]Cc1ccccc1 + [H] | 4.059
C-H: [CH2][Si](C)(C)CSSCCc1ccccc1 + [H] | 4.399
C-C: [CH2]CSSC[Si](C)(C)C + [c]1ccccc1 | 4.472
C-H: C[Si](C)(C)CSSCCc1c[c]ccc1 + [H] | 4.885
C-H: C[Si](C)(C)CSSCCc1cc[c]cc1 + [H] | 4.896
C-H: C[Si](C)(C)CSSCCc1[c]cccc1 + [H] | 4.899